## Bond dissociation enthalpy by substituent, computed (isolated molecules, 298.15 K, machine-learned potential, ±0.5 kcal/mol)

substituent      molecule                product                          bond dissociation enthalpy (kcal/mol)
ethyl            CCC(N)C(=O)OCC#N        CCC(N)C(=O)O[CH]C#N + [H]        90.7
ethynyl          C#CC(N)C(=O)OCC#N       C#CC(N)C(=O)O[CH]C#N + [H]       91.1
cyano            N#CCOC(=O)C(N)C#N       N#C[CH]OC(=O)C(N)C#N + [H]       91.7
trifluoromethyl  N#CCOC(=O)C(N)C(F)(F)F  N#C[CH]OC(=O)C(N)C(F)(F)F + [H]  92.0
aminomethyl      N#CCOC(=O)C(N)CN        N#C[CH]OC(=O)C(N)CN + [H]        94.5